## Computed enthalpies of homolysis (isolated molecules, 298.15 K, some bonds left out, from a machine-learned potential, ±0.6 kcal/mol)

### Cc1ccc(C2C(=O)NC2P(C)C)cc1

bond	radicals formed	enthalpy of homolysis (kcal/mol)
C-P	Cc1ccc(C2[CH]NC2=O)cc1 + C[P]C	71.5
C-P	C[P]C1NC(=O)C1c1ccc(C)cc1 + methyl radical, [CH3]	74.4
C-H	Cc1ccc([C]2C(=O)NC2P(C)C)cc1 + hydrogen atom, [H]	84.0
C-H	[CH2]c1ccc(C2C(=O)NC2P(C)C)cc1 + hydrogen atom, [H]	89.4
C-H	Cc1ccc(C2[C](P(C)C)NC2=O)cc1 + hydrogen atom, [H]	92.3
C-H	[CH2]P(C)C1NC(=O)C1c1ccc(C)cc1 + hydrogen atom, [H]	97.1
C-C	methyl radical, [CH3] + CP(C)C1NC(=O)C1c1cc[c]cc1	103.3
C-C	Cc1cc[c]cc1 + CP(C)C1[CH]C(=O)N1	103.5
N-H	Cc1ccc(C2C(=O)[N]C2P(C)C)cc1 + hydrogen atom, [H]	104.0
C-H	Cc1c[c]c(C2C(=O)NC2P(C)C)cc1 + hydrogen atom, [H]	112.4
C-H	Cc1[c]cc(C2C(=O)NC2P(C)C)cc1 + hydrogen atom, [H]	112.4

### C=C(CCO)C1CO1

bond	radicals formed	enthalpy of homolysis (kcal/mol)
C-C	[CH2]C(=C)C1CO1 + [CH2]O	73.8
C-H	C=C([CH]CO)C1CO1 + hydrogen atom, [H]	87.8
C-H	C=C(C[CH]O)C1CO1 + hydrogen atom, [H]	93.1
C-H	C=C(CCO)[C]1CO1 + hydrogen atom, [H]	94.3
C-O	[CH2]CC(=C)C1CO1 + hydroxyl radical, [OH]	95.3
C-C	C=[C]C1CO1 + [CH2]CO	100.9
C-H	C=C(CCO)C1[CH]O1 + hydrogen atom, [H]	104.0
C-C	C=[C]CCO + [CH]1CO1	105.1
O-H	C=C(CC[O])C1CO1 + hydrogen atom, [H]	106.5
C-H	[CH]=C(CCO)C1CO1 + hydrogen atom, [H]	111.7

### COC(=O)NC(=O)c1nnns1

bond	radicals formed	enthalpy of homolysis (kcal/mol)
C-O	methyl radical, [CH3] + [O]C(=O)NC(=O)c1nnns1	88.7
C-O	methoxy radical, C[O] + O=[C]NC(=O)c1nnns1	100.1
C-H	[CH2]OC(=O)NC(=O)c1nnns1 + hydrogen atom, [H]	100.2
C-C	COC(=O)N[C]=O + [c]1nnns1	101.4
C-N	COC([NH])=O + O=[C]c1nnns1	103.3
N-H	COC(=O)[N]C(=O)c1nnns1 + hydrogen atom, [H]	117.9

### O=CC(O)C(O)Cc1ccc(Cl)cc1

bond	radicals formed	enthalpy of homolysis (kcal/mol)
C-C	O=C[CH]O + O[CH]Cc1ccc(Cl)cc1	69.9
C-C	O=CC(O)[CH]O + [CH2]c1ccc(Cl)cc1	75.2
C-H	O=C[C](O)C(O)Cc1ccc(Cl)cc1 + hydrogen atom, [H]	80.9
C-C	formyl radical, [CH]=O + O[CH]C(O)Cc1ccc(Cl)cc1	81.3
C-O	O=C[CH]C(O)Cc1ccc(Cl)cc1 + hydroxyl radical, [OH]	89.8
C-H	O=CC(O)C(O)[CH]c1ccc(Cl)cc1 + hydrogen atom, [H]	91.2
C-H	O=[C]C(O)C(O)Cc1ccc(Cl)cc1 + hydrogen atom, [H]	92.4
C-H	O=CC(O)[C](O)Cc1ccc(Cl)cc1 + hydrogen atom, [H]	94.7
C-Cl	O=CC(O)C(O)Cc1cc[c]cc1 + chlorine atom, [Cl]	97.1
C-O	O=CC(O)[CH]Cc1ccc(Cl)cc1 + hydroxyl radical, [OH]	98.1
C-C	[CH2]C(O)C(O)C=O + Clc1cc[c]cc1	105.2
O-H	[O]C(Cc1ccc(Cl)cc1)C(O)C=O + hydrogen atom, [H]	107.8
O-H	[O]C(C=O)C(O)Cc1ccc(Cl)cc1 + hydrogen atom, [H]	109.9
C-H	O=CC(O)C(O)Cc1[c]cc(Cl)cc1 + hydrogen atom, [H]	112.8
C-H	O=CC(O)C(O)Cc1c[c]c(Cl)cc1 + hydrogen atom, [H]	114.4

### CN(C)n1ccc(=O)cc1

bond	radicals formed	enthalpy of homolysis (kcal/mol)
N-N	C[N]C + O=C1C=C[N]C=C1	51.9
C-N	methyl radical, [CH3] + C[N]n1ccc(=O)cc1	66.1
C-H	[CH2]N(C)n1ccc(=O)cc1 + hydrogen atom, [H]	94.6
C-H	CN(C)n1[c]cc(=O)cc1 + hydrogen atom, [H]	111.0
C-H	CN(C)n1c[c]c(=O)cc1 + hydrogen atom, [H]	115.3

### Cc1ccc(CC(N)(C#N)CCl)cc1

bond	radicals formed	enthalpy of homolysis (kcal/mol)
C-C	[CH2]c1ccc(C)cc1 + N#C[C](N)CCl	62.5
C-C	Cc1ccc(C[C](N)C#N)cc1 + [CH2]Cl	72.2
C-N	Cc1ccc(C[C](C#N)CCl)cc1 + amino radical, [NH2]	78.7
C-Cl	[CH2]C(N)(C#N)Cc1ccc(C)cc1 + chlorine atom, [Cl]	85.0
C-H	[CH2]c1ccc(CC(N)(C#N)CCl)cc1 + hydrogen atom, [H]	91.7
C-H	Cc1ccc([CH]C(N)(C#N)CCl)cc1 + hydrogen atom, [H]	91.8
C-H	Cc1ccc(CC(N)(C#N)[CH]Cl)cc1 + hydrogen atom, [H]	100.0
C-C	methyl radical, [CH3] + N#CC(N)(CCl)Cc1cc[c]cc1	103.6
N-H	Cc1ccc(CC([NH])(C#N)CCl)cc1 + hydrogen atom, [H]	104.0
C-C	Cc1cc[c]cc1 + [CH2]C(N)(C#N)CCl	105.9
C-C	Cc1ccc(C[C](N)CCl)cc1 + [C]#N	107.5
C-H	Cc1[c]cc(CC(N)(C#N)CCl)cc1 + hydrogen atom, [H]	112.7
C-H	Cc1c[c]c(CC(N)(C#N)CCl)cc1 + hydrogen atom, [H]	112.8